Calculated geometry (isolated molecules, Å, at the energy minimum):

20
C4H11BN2O2
O -1.7119 1.9403 2.2529
C 1.5322 -0.7207 -1.0527
C -0.8238 -1.6429 0.2426
H 1.6293 -1.6311 -0.4785
N 2.6601 -0.4080 -1.8423
C -1.5960 0.6577 0.0674
N -0.8551 -0.4442 -0.5635
H -1.7194 1.4492 -0.6790
H 2.5846 0.4959 -2.2857
H -1.1999 2.3146 2.9736
H -0.1925 -1.5461 1.1391
H -0.4476 -2.4737 -0.3525
O 0.4181 1.2001 1.6069
H -1.8372 -1.8759 0.5622
H 0.8878 0.7408 0.8993
H 3.5216 -0.4506 -1.3195
C 0.3668 -0.0535 -1.1190
H 0.3074 0.8582 -1.7058
H -2.6049 0.3082 0.2912
B -0.9196 1.2817 1.3634
SMILES: CN(/C=C/N)CB(O)O

17
C4H10N2O
N -2.0153 0.0052 -1.3729
C -0.2071 0.9894 -0.1277
H -0.9727 -1.3496 0.7163
H -1.9646 1.9948 -0.6885
C -1.3975 1.0764 -0.7342
H -2.6181 0.2715 -2.1328
N 0.5302 -0.2290 -0.1400
C 1.9685 -0.0062 -0.1186
C 0.0905 -1.1613 0.8695
H 2.2969 0.5240 0.7812
H 0.2090 1.8484 0.3871
H -0.2797 -0.0314 2.3995
H 2.2520 0.5747 -0.9932
O 0.3286 -0.7489 2.2083
H 2.4808 -0.9661 -0.1571
H 0.6488 -2.0870 0.7500
H -1.3502 -0.7049 -1.6470
SMILES: CN(/C=C\N)CO

18
C4H9N3O2
C 1.6128 -0.2129 -0.4439
C 0.0678 -1.2592 1.1208
H 2.2686 -1.0700 -0.3021
H -1.6325 2.4093 0.7979
O 1.7942 -0.5616 -2.7735
H 2.1969 0.6869 -0.6166
N 0.9999 -0.4954 -1.8537
H -1.8106 -0.1511 -0.5702
H -3.0277 0.9399 -0.2702
N 0.6873 -0.0648 0.5766
C -1.2497 1.4336 0.5320
O -0.2068 -0.6542 -1.9478
H -0.6696 -1.7169 0.4584
C 0.0542 1.1962 0.7324
H 0.8465 -1.9936 1.3290
N -2.1905 0.5139 0.0871
H 0.6844 1.9993 1.0903
H -0.4251 -0.9992 2.0535
SMILES: CN(/C=C\N)C[N+](=O)[O-]

27
C11H13N3
H -0.3237 2.6707 -0.4528
C 2.8883 1.2735 -3.4138
H -1.5289 1.1097 0.9129
H 1.3985 -1.5346 3.4596
H 1.5453 3.1009 -2.0142
C 0.4563 -0.3343 2.1271
H -0.0551 -1.5158 -1.2493
C -2.8072 -1.4019 1.2245
H -3.4918 -1.4165 0.3783
C -1.4905 0.3076 0.1585
C -0.4956 -1.2010 1.7581
H 1.8232 -1.0948 -2.8233
H 2.3284 -0.3031 2.8903
H -2.4079 0.3838 -0.4285
C 1.7957 1.0290 -2.5175
N 1.3926 -0.5739 3.1517
C 1.1890 2.0942 -1.8514
H 0.5381 0.6446 1.6774
C 1.3450 -0.2758 -2.3060
H -2.7553 -2.4054 1.6422
N 3.7718 1.4708 -4.1366
H -0.5411 -2.1800 2.2218
N -1.4834 -1.0017 0.7710
C -0.3182 0.5472 -0.7623
C 0.2935 -0.5099 -1.4333
C 0.1398 1.8455 -0.9782
H -3.2066 -0.7286 1.9938
SMILES: CN(/C=C/N)Cc1ccc(C#N)cc1

27
C11H13N3
H -0.2084 -3.4565 -0.7620
C -0.3185 1.8331 3.0585
C -0.3339 -2.4566 -1.1515
H -1.6899 0.6247 3.9311
H -1.1222 -0.8575 -4.0397
H 1.3741 2.7424 2.1957
H 0.1575 -1.4804 0.6946
C 2.1803 0.8736 0.6408
H -0.7595 1.1040 -2.5805
H 2.2724 0.0671 -0.0840
C -0.2945 -0.0591 -0.8389
C -0.8913 -3.4170 -3.3375
N 0.8150 0.9423 1.1356
H -1.1073 1.3771 0.5021
H 2.4873 1.8112 0.1557
H 0.1402 2.0161 -0.5666
C 0.6732 1.9157 2.1643
C -0.1377 -1.3510 -0.3372
C -0.1400 1.1495 0.0507
C -0.6462 0.1060 -2.1779
N -1.2941 0.8376 3.0309
C -0.8504 -0.9903 -3.0028
H -0.9740 0.0034 2.5592
H 2.8550 0.6733 1.4698
N -1.0504 -4.3349 -4.0260
C -0.6937 -2.2781 -2.4885
H -0.4430 2.6042 3.8038
SMILES: CN(/C=C\N)Cc1ccc(C#N)cc1

28
C10H13N3O2
C 0.4099 -2.0519 -0.3560
H 0.0517 -1.1461 2.1131
C -0.6151 -0.7317 1.3398
H 1.3124 -2.0610 0.2468
H 1.3760 -2.7334 -2.0911
O 1.0857 4.7564 -1.4762
H -1.0796 -3.3741 1.5215
C -0.3814 1.0914 -0.3913
H 1.0371 0.9417 2.6792
C -0.0563 0.5864 0.8677
O 2.1393 4.9641 0.4041
C 0.0978 2.3256 -0.8052
H 1.8964 3.1618 1.9494
C 0.9082 3.0463 0.0587
N -0.6824 -2.4939 -2.4514
C -1.5855 -2.8353 0.7098
N 1.4166 4.3538 -0.3703
H -0.5106 -2.3173 -3.4265
H -2.5633 -2.5093 1.0632
H -1.7231 -3.5200 -0.1239
H -0.1430 2.7329 -1.7742
C 0.4470 -2.4136 -1.6428
C 1.2567 2.5717 1.3126
H -1.5815 -0.5557 1.8184
C 0.7689 1.3332 1.7069
N -0.8214 -1.6753 0.2570
H -1.0066 0.5024 -1.0459
H -1.4538 -1.9492 -2.0933
SMILES: CN(/C=C\N)Cc1ccc([N+](=O)[O-])cc1